**Conformers (calculated, gas phase, atoms numbered as in the SMILES, hydrogens last, ±0.004 eV)**

CS[C@@]1(C(=O)N[C@@H]2CC[C@H](NO)C2)Cc2ncsc21

conformer: shape | ΔE (eV)
1: C1-S2-C3-C4 66°; S2-C3-C4-O5 -146°; C3-C4-N6-C7 180°; C4-N6-C7-C8 -166°; C9-C10-N11-O12 -66° | 0.000
2: C1-S2-C3-C4 -59°; S2-C3-C4-O5 136°; C3-C4-N6-C7 -179°; C4-N6-C7-C8 -79°; C9-C10-N11-O12 74° | 0.039
3: C1-S2-C3-C4 -59°; S2-C3-C4-O5 140°; C3-C4-N6-C7 -175°; C4-N6-C7-C8 -157°; C9-C10-N11-O12 -175° | 0.047
4: C1-S2-C3-C4 -58°; S2-C3-C4-O5 90°; C3-C4-N6-C7 171°; C4-N6-C7-C8 -74°; C9-C10-N11-O12 170° | 0.052
5: C1-S2-C3-C4 67°; S2-C3-C4-O5 64°; C3-C4-N6-C7 -179°; C4-N6-C7-C8 66°; C9-C10-N11-O12 -39°; hydrogen bond O12-H···O5 1.95 Å | 0.081

CS[C@@]1(C(=O)N[C@H]2CC[C@H](NO)C2)Cc2ncsc21

1: C1-S2-C3-C4 64°; S2-C3-C4-O5 -140°; C3-C4-N6-C7 -180°; C4-N6-C7-C8 85°; C9-C10-N11-O12 167° | 0.000
2: C1-S2-C3-C4 -60°; S2-C3-C4-O5 144°; C3-C4-N6-C7 -177°; C4-N6-C7-C8 176°; C9-C10-N11-O12 -66° | 0.031
3: C1-S2-C3-C4 65°; S2-C3-C4-O5 -145°; C3-C4-N6-C7 178°; C4-N6-C7-C8 74°; C9-C10-N11-O12 57° | 0.079
4: C1-S2-C3-C4 -57°; S2-C3-C4-O5 96°; C3-C4-N6-C7 171°; C4-N6-C7-C8 168°; C9-C10-N11-O12 57° | 0.093
5: C1-S2-C3-C4 65°; S2-C3-C4-O5 -141°; C3-C4-N6-C7 180°; C4-N6-C7-C8 76°; C9-C10-N11-O12 -71° | 0.109

O=[N+]([O-])c1cc(/C=C\[C@@H]2CCCCCN2)ncn1

1: O1-N2-C4-C5 9°; C5-C6-C7-C8 -29°; C7-C8-C9-C10 -146° | 0.000
2: O1-N2-C4-C5 177°; C5-C6-C7-C8 -164°; C7-C8-C9-C10 -91° | 0.025
3: O1-N2-C4-C5 -1°; C5-C6-C7-C8 -170°; C7-C8-C9-C10 -85° | 0.043
4: O1-N2-C4-C5 -1°; C5-C6-C7-C8 -172°; C7-C8-C9-C10 -81° | 0.058
5: O1-N2-C4-C5 -176°; C5-C6-C7-C8 177°; C7-C8-C9-C10 -166°; hydrogen bond N15-H···N16 2.30 Å | 0.060

c1csc(CCC[C@@H]2CCC[C@@H]3OCC[C@H]23)n1

1: S3-C4-C5-C6 -138°; C4-C5-C6-C7 65°; C5-C6-C7-C8 -178°; C6-C7-C8-C9 -175°; C7 on C8 equatorial; O13 on C12 equatorial; C15 on C16 axial | 0.000
2: S3-C4-C5-C6 -72°; C4-C5-C6-C7 -54°; C5-C6-C7-C8 -56°; C6-C7-C8-C9 -61°; C7 on C8 equatorial; O13 on C12 equatorial; C15 on C16 axial | 0.032
3: S3-C4-C5-C6 116°; C4-C5-C6-C7 -63°; C5-C6-C7-C8 -178°; C6-C7-C8-C9 -64°; C7 on C8 equatorial; O13 on C12 equatorial; C15 on C16 axial | 0.043
4: S3-C4-C5-C6 30°; C4-C5-C6-C7 179°; C5-C6-C7-C8 175°; C6-C7-C8-C9 -175°; C7 on C8 equatorial; O13 on C12 equatorial; C15 on C16 axial | 0.063
5: S3-C4-C5-C6 95°; C4-C5-C6-C7 -177°; C5-C6-C7-C8 -59°; C6-C7-C8-C9 -58°; C7 on C8 equatorial; O13 on C12 equatorial; C15 on C16 axial | 0.073

c1csc(CCC[C@@H]2CCC[C@H]3OCC[C@@H]23)n1

1: S3-C4-C5-C6 -129°; C4-C5-C6-C7 64°; C5-C6-C7-C8 -171°; C6-C7-C8-C9 -160°; C7 on C8 axial; O13 on C12 equatorial; C15 on C16 axial | 0.000
2: S3-C4-C5-C6 65°; C4-C5-C6-C7 63°; C5-C6-C7-C8 -155°; C6-C7-C8-C9 -163°; C7 on C8 axial; O13 on C12 equatorial; C15 on C16 axial | 0.002
3: S3-C4-C5-C6 118°; C4-C5-C6-C7 -59°; C5-C6-C7-C8 -56°; C6-C7-C8-C9 -56°; C7 on C8 axial; O13 on C12 equatorial; C15 on C16 axial | 0.004
4: S3-C4-C5-C6 -71°; C4-C5-C6-C7 -61°; C5-C6-C7-C8 -180°; C6-C7-C8-C9 -165°; C7 on C8 axial; O13 on C12 equatorial; C15 on C16 axial | 0.026
5: S3-C4-C5-C6 92°; C4-C5-C6-C7 179°; C5-C6-C7-C8 -172°; C6-C7-C8-C9 -58°; C7 on C8 axial; O13 on C12 equatorial; C15 on C16 axial | 0.030

c1csc(CCC[C@@H]2CCC[C@H]3OCC[C@H]23)n1

1: S3-C4-C5-C6 95°; C4-C5-C6-C7 179°; C5-C6-C7-C8 -174°; C6-C7-C8-C9 -63°; C7 on C8 axial; O13 on C12 equatorial; C15 on C16 equatorial | 0.000
2: S3-C4-C5-C6 95°; C4-C5-C6-C7 -177°; C5-C6-C7-C8 -57°; C6-C7-C8-C9 -55°; C7 on C8 axial; O13 on C12 equatorial; C15 on C16 equatorial | 0.011
3: S3-C4-C5-C6 -118°; C4-C5-C6-C7 62°; C5-C6-C7-C8 70°; C6-C7-C8-C9 -141°; C7 on C8 axial; O13 on C12 equatorial; C15 on C16 equatorial | 0.029
4: S3-C4-C5-C6 58°; C4-C5-C6-C7 75°; C5-C6-C7-C8 -72°; C6-C7-C8-C9 -66°; C7 on C8 axial; O13 on C12 equatorial; C15 on C16 equatorial | 0.036
5: S3-C4-C5-C6 96°; C4-C5-C6-C7 178°; C5-C6-C7-C8 63°; C6-C7-C8-C9 -105°; C7 on C8 axial; O13 on C12 equatorial; C15 on C16 equatorial | 0.065